Tautomeric equilibria, computed (gas phase, 298.15 K, from a machine-learned potential, ±2 kJ/mol)

tautomer A: tautomer B | ΔH (A to B) (kJ/mol) | ΔG (A to B) (kJ/mol) | B at equilibrium (%)
CC(O)=Nc1coc(N(C)C)n1: CC(=O)Nc1coc(N(C)C)n1 | -27.5 | -31.2 | >99
C=C(O)Nc1coc(N(C)C)n1: CC(=O)Nc1coc(N(C)C)n1 | -106.3 | -109.4 | >99
N=C(O)c1cc(CN)nc(C(=O)O)n1: NCc1cc(C(N)=O)nc(C(=O)O)n1 | -58.5 | -59.6 | >99